Geometry and vibrations, calculated (gas phase, Å, at the energy minimum)

**NC(=O)[C@]12CCCCN[C@H]1[C@H]1CC[C@@H](O)O[C@@H]12, C12H20N2O3**

37
NC(=O)[C@]12CCCCN[C@H]1[C@H]1CC[C@@H](O)O[C@@H]12
C -2.091 0.191 0.070
C 1.843 1.193 -2.427
H 2.186 -1.434 -1.210
H -0.392 3.842 1.086
H -0.051 2.981 -0.386
H 0.046 -0.310 -1.432
H -2.539 -0.068 2.165
H 1.822 0.949 0.659
C 0.305 -0.502 1.025
O -0.848 1.804 2.419
C -2.798 -0.538 1.213
H 3.461 1.344 -1.053
H -3.875 -0.417 1.085
H -2.725 -2.469 0.276
N -0.075 -1.859 0.690
O 0.725 1.615 -1.646
H 0.434 -0.352 2.101
C 2.553 -0.569 -0.656
H -2.642 1.098 -0.191
C -0.643 0.578 0.370
H 3.706 0.186 -2.356
N -0.440 2.999 0.542
O 1.442 0.262 -3.399
H -2.096 -0.449 -0.815
H 2.197 2.112 -2.897
C 1.434 0.072 0.132
H -3.156 -2.511 1.980
H 3.408 -0.881 -0.056
C -0.627 1.838 1.220
H 0.756 -2.435 0.719
H -0.974 -3.493 1.598
H -0.859 -2.079 2.648
C -1.066 -2.407 1.619
C -2.494 -2.035 1.253
H 0.739 0.665 -3.914
C 0.352 0.531 -0.807
C 2.982 0.549 -1.628

Frequencies (harmonic, cm-1): 56, 76, 89, 113, 137, 176, 194, 206, 244, 269, 287, 333, 340, 356, 369, 375, 417, 422, 445, 459, 488, 523, 541, 600, 617, 646, 698, 702, 760, 773, 792, 811, 827, 848, 872, 901, 925, 941, 965, 972, 1004, 1006, 1046, 1064, 1067, 1085, 1113, 1118, 1138, 1140, 1151, 1167, 1188, 1195, 1217, 1226, 1247, 1255, 1259, 1272, 1283, 1306, 1327, 1330, 1344, 1363, 1380, 1382, 1388, 1393, 1400, 1403, 1418, 1428, 1439, 1452, 1477, 1481, 1484, 1494, 1495, 1504, 1506, 1641, 1745, 2957, 3018, 3022, 3028, 3029, 3037, 3046, 3047, 3063, 3067, 3068, 3075, 3075, 3086, 3096, 3110, 3523, 3556, 3702, 3828
Zero-point energy: 204.2 kcal/mol
Entropy at 298.15 K (vibrations below 60 cm^-1 counted as 60): 506.0 J/(mol K)
Rotational constants (GHz): 0.729, 0.385, 0.321

**CC[C@H]1C(=O)N[C@H]1SC, C6H11NOS**

20
CC[C@H]1C(=O)N[C@H]1SC
H -2.188 0.088 -2.414
H -1.056 -0.469 2.402
H 1.515 -1.239 3.073
S 1.630 -0.880 0.683
H -0.530 1.781 -0.567
N -0.871 0.008 1.535
H 3.109 -1.576 2.388
H -1.142 1.384 -2.989
C -1.654 0.180 0.421
C 2.267 -0.889 2.368
C -0.158 -0.031 -1.681
H 0.849 0.224 -2.017
C -1.181 0.320 -2.754
C 0.379 0.397 0.890
H -0.168 -1.107 -1.495
O -2.816 -0.032 0.205
H -0.988 -0.234 -3.671
C -0.456 0.708 -0.389
H 2.613 0.103 2.654
H 0.847 1.263 1.357

Frequencies (harmonic, cm-1): 53, 59, 104, 123, 161, 172, 214, 258, 287, 376, 398, 427, 524, 689, 730, 749, 777, 797, 891, 931, 976, 985, 989, 1008, 1082, 1107, 1164, 1196, 1203, 1265, 1291, 1311, 1340, 1359, 1372, 1392, 1420, 1479, 1490, 1500, 1508, 1520, 1850, 3040, 3042, 3042, 3066, 3076, 3089, 3117, 3128, 3133, 3147, 3619
Zero-point energy: 104.4 kcal/mol
Entropy at 298.15 K (vibrations below 60 cm^-1 counted as 60): 426.8 J/(mol K)
Rotational constants (GHz): 2.271, 0.939, 0.718

**CC[C@H]1C(=O)N[C@@H]1SC, C6H11NOS**

20
CC[C@H]1C(=O)N[C@@H]1SC
N 1.263 -0.374 1.350
H -1.784 -3.048 1.944
H -0.123 1.190 1.833
H 1.120 1.056 -2.529
H -0.181 -2.648 1.311
C -0.097 1.597 -0.828
H 0.645 2.251 -0.362
C 0.153 1.513 -2.327
H 1.918 -0.593 2.083
S -1.348 -0.754 2.225
C -0.077 0.198 1.382
C -1.219 -2.327 1.359
H 0.136 2.502 -2.782
C 1.387 -0.351 -0.015
H -1.642 -2.274 0.360
H -0.612 0.906 -2.811
O 2.289 -0.645 -0.754
H -0.722 -0.466 -0.639
C -0.029 0.232 -0.171
H -1.077 2.036 -0.630

Frequencies (harmonic, cm-1): 48, 77, 94, 149, 158, 178, 236, 249, 271, 370, 410, 444, 521, 689, 710, 741, 778, 822, 899, 945, 965, 976, 997, 1025, 1092, 1108, 1135, 1186, 1205, 1253, 1283, 1325, 1341, 1358, 1373, 1390, 1421, 1479, 1493, 1498, 1508, 1518, 1846, 3028, 3042, 3052, 3068, 3070, 3097, 3117, 3132, 3143, 3153, 3618
Zero-point energy: 104.5 kcal/mol
Entropy at 298.15 K (vibrations below 60 cm^-1 counted as 60): 423.6 J/(mol K)
Rotational constants (GHz): 2.141, 0.910, 0.774

**CCO[C@H]1CC[C@H](B(O)OC(N)=O)C1, C8H16BNO4**

30
CCO[C@H]1CC[C@H](B(O)OC(N)=O)C1
N -1.480 -3.039 -4.094
H -0.524 0.756 5.442
H 1.567 -1.522 -0.458
H 2.066 -0.009 -1.207
C 0.668 1.289 1.143
H -1.614 -3.608 -3.282
H -0.703 -0.676 -0.132
H -1.082 1.783 -0.033
H 0.547 2.081 3.622
H -1.738 1.299 4.276
C 1.727 0.184 0.927
H 1.122 2.243 1.430
O -0.279 0.922 2.137
O -0.815 -1.466 -2.677
C 0.225 1.046 3.450
H 1.625 -0.557 1.720
H -1.755 -3.363 -5.000
B -0.390 -0.187 -2.255
O -0.960 -0.988 -4.898
C -0.081 1.384 -0.181
O -0.235 0.830 -3.119
C -0.048 -0.041 -0.737
H -1.175 -0.373 4.246
C 1.414 -0.444 -0.445
H 0.456 2.048 -0.862
C -1.077 -1.760 -3.967
C -0.870 0.658 4.414
H -0.434 0.531 -4.022
H 1.102 0.404 3.589
H 2.743 0.574 0.971

Frequencies (harmonic, cm-1): 15, 20, 50, 69, 77, 83, 127, 134, 145, 203, 223, 239, 254, 301, 355, 412, 436, 487, 512, 574, 584, 650, 700, 739, 795, 817, 822, 835, 848, 853, 899, 906, 944, 960, 989, 999, 1039, 1077, 1093, 1102, 1123, 1128, 1163, 1191, 1193, 1210, 1241, 1261, 1286, 1303, 1314, 1333, 1344, 1349, 1374, 1380, 1406, 1422, 1440, 1443, 1480, 1482, 1492, 1508, 1509, 1535, 1622, 1781, 2980, 3008, 3014, 3032, 3043, 3048, 3055, 3061, 3094, 3112, 3119, 3128, 3134, 3632, 3638, 3778
Zero-point energy: 159.5 kcal/mol
Entropy at 298.15 K (vibrations below 60 cm^-1 counted as 60): 527.4 J/(mol K)
Rotational constants (GHz): 1.645, 0.255, 0.244